**Conformers (computed, gas phase, atoms numbered as in the SMILES, hydrogens last, ±0.1 kcal/mol)**

CC(C)(C)N1CCN(CO)CC1

| conformer | shape | ΔE (kcal/mol) |
| --- | --- | --- |
| 1 | C1-C2-N5-C6 174°; C7-N8-C9-O10 70°; N8-C9-O10-H28 51°; C2 on N5 equatorial; C9 on N8 equatorial | 0.00 |
| 2 | C1-C2-N5-C6 -64°; C7-N8-C9-O10 69°; N8-C9-O10-H28 -147°; C2 on N5 equatorial; C9 on N8 equatorial | 3.03 |
| 3 | C1-C2-N5-C6 -164°; C7-N8-C9-O10 63°; N8-C9-O10-H28 15°; hydrogen bond O10-H···N5 1.89 Å | 3.74 |
| 4 | C1-C2-N5-C6 53°; C7-N8-C9-O10 -74°; N8-C9-O10-H28 -48° | 7.15 |
| 5 | C1-C2-N5-C6 -73°; C7-N8-C9-O10 66°; N8-C9-O10-H28 -75° | 7.59 |

CC(C)(C)N1CCN(Cl)CC1

| conformer | shape | ΔE (kcal/mol) |
| --- | --- | --- |
| 1 | C1-C2-N5-C6 175°; C2 on N5 equatorial; Cl9 on N8 equatorial | 0.00 |
| 2 | C1-C2-N5-C6 -176°; C2 on N5 equatorial; Cl9 on N8 axial | 1.57 |

CC(C)(C)N1CCN([N+](=O)[O-])CC1

| conformer | shape | ΔE (kcal/mol) |
| --- | --- | --- |
| 1 | C1-C2-N5-C6 -59°; C7-N8-N9-O10 -24° | 0.00 |
| 2 | C1-C2-N5-C6 -74°; C7-N8-N9-O10 158° | 5.93 |
| 3 | C1-C2-N5-C6 -72°; C7-N8-N9-O10 165° | 6.00 |
| 4 | C1-C2-N5-C6 57°; C7-N8-N9-O10 159° | 6.02 |

CC(C)N1CCN(Br)CC1

| conformer | shape | ΔE (kcal/mol) |
| --- | --- | --- |
| 1 | C1-C2-N4-C5 59°; C2 on N4 equatorial; Br8 on N7 equatorial | 0.00 |
| 2 | C1-C2-N4-C5 -54°; C2 on N4 equatorial; Br8 on N7 axial | 1.23 |
| 3 | C1-C2-N4-C5 58°; C2 on N4 equatorial; Br8 on N7 axial | 1.53 |
| 4 | C1-C2-N4-C5 -58°; C2 on N4 axial; Br8 on N7 equatorial | 2.87 |
| 5 | C1-C2-N4-C5 -150°; C2 on N4 axial; Br8 on N7 equatorial | 4.47 |

CC(C)N1CCN(C#N)CC1

| conformer | shape | ΔE (kcal/mol) |
| --- | --- | --- |
| 1 | C1-C2-N4-C5 -71° | 0.00 |
| 2 | C1-C2-N4-C5 55° | 0.16 |
| 3 | C1-C2-N4-C5 -180° | 0.41 |
| 4 | C1-C2-N4-C5 -59° | 0.67 |
| 5 | C1-C2-N4-C5 171° | 7.65 |

CC(C)N1CCN(C(F)(F)F)CC1

| conformer | shape | ΔE (kcal/mol) |
| --- | --- | --- |
| 1 | C1-C2-N4-C5 71°; C6-N7-C8-F9 -64°; C2 on N4 equatorial; C8 on N7 equatorial | 0.00 |
| 2 | C1-C2-N4-C5 179°; C6-N7-C8-F9 56°; C2 on N4 equatorial; C8 on N7 equatorial | 0.25 |
| 3 | C1-C2-N4-C5 162°; C6-N7-C8-F9 -173°; C2 on N4 equatorial; C8 on N7 axial | 2.04 |
| 4 | C1-C2-N4-C5 58°; C6-N7-C8-F9 -53°; C2 on N4 equatorial; C8 on N7 axial | 2.38 |
| 5 | C1-C2-N4-C5 159°; C6-N7-C8-F9 -179° | 7.61 |